# Reaction thermochemistry (calculated, isolated molecules, 298.15 K, from a machine-learned potential, ±0.6 kcal/mol)

{"reaction": "CN(C)C1C=CCCC1 + O (water) ⇌ CN(C)C1CCCC(O)C1", "heat_of_reaction_kcal_per_mol": -10.2}
{"reaction": "CN(C)C1C=CCCC1 + [H][H] (hydrogen) ⇌ CN(C)C1CCCCC1 (dimethylaminocyclohexane)", "heat_of_reaction_kcal_per_mol": -27.8}
{"reaction": "CN(C)C1C=CCCC1 + Br (hydrogen bromide) ⇌ CN(C)C1CCCC(Br)C1", "heat_of_reaction_kcal_per_mol": -18.3}
{"reaction": "CN(C)C1C=CCCC1 + O (water) ⇌ CN(C)C1CCCCC1O", "heat_of_reaction_kcal_per_mol": -13.4}
{"reaction": "CN(C)C1C=CCCC1 + Br (hydrogen bromide) ⇌ CN(C)C1CCCCC1Br", "heat_of_reaction_kcal_per_mol": -16.6}
{"reaction": "CN(C)C1C=CCCC1 + ClCl (chlorine) ⇌ CN(C)C1(Cl)C=CCCC1 + Cl (hydrogen chloride)", "heat_of_reaction_kcal_per_mol": -36.0}
{"reaction": "CN(C)C1C=CCCC1 + Cl (hydrogen chloride) ⇌ CN(C)C1CCCCC1Cl", "heat_of_reaction_kcal_per_mol": -14.5}
{"reaction": "CN(C)C1C=CCCC1 + Cl (hydrogen chloride) ⇌ CN(C)C1CCCC(Cl)C1", "heat_of_reaction_kcal_per_mol": -16.4}
{"reaction": "CN(C)C1CC=CCC1 + Cl (hydrogen chloride) ⇌ CN(C)C1CCC(Cl)CC1", "heat_of_reaction_kcal_per_mol": -16.5}
{"reaction": "CN(C)C1CC=CCC1 + O (water) ⇌ CN(C)C1CCC(O)CC1", "heat_of_reaction_kcal_per_mol": -10.3}
{"reaction": "CN(C)C1CC=CCC1 + BrBr (bromine) ⇌ CN(C)C1CCC(Br)C(Br)C1", "heat_of_reaction_kcal_per_mol": -31.2}
{"reaction": "CN(C)C1CC=CCC1 + [H][H] (hydrogen) ⇌ CN(C)C1CCCCC1 (dimethylaminocyclohexane)", "heat_of_reaction_kcal_per_mol": -27.9}
{"reaction": "CN(C)C1CC=CCC1 + Br (hydrogen bromide) ⇌ CN(C)C1CCCC(Br)C1", "heat_of_reaction_kcal_per_mol": -18.4}
{"reaction": "CN(C)C1CC=CCC1 + ClCl (chlorine) ⇌ CN(C)C1CC=CC(Cl)C1 + Cl (hydrogen chloride)", "heat_of_reaction_kcal_per_mol": -31.4}
{"reaction": "CN(C)C1CC=CCC1 + ClCl (chlorine) ⇌ CN(C)C1CCC=CC1Cl + Cl (hydrogen chloride)", "heat_of_reaction_kcal_per_mol": -29.6}
{"reaction": "CN(C)C1CC=CCC1 + Cl (hydrogen chloride) ⇌ CN(C)C1CCCC(Cl)C1", "heat_of_reaction_kcal_per_mol": -16.5}